**Isomers, computed (gas phase, 298.15 K)**

C4H10FO3P (±0.4 kcal/mol):

{"isomer": "COP(OC)OCCF", "delta_h_relative_to_the_lowest_isomer_listed_kcal_per_mol": 58.0}
{"isomer": "COP(=O)(CCF)OC", "delta_h_relative_to_the_lowest_isomer_listed_kcal_per_mol": 25.6}
{"isomer": "CO[P@](C)(=O)OCCF", "delta_h_relative_to_the_lowest_isomer_listed_kcal_per_mol": 21.1}
{"isomer": "O=P(O)(O)CCCCF", "delta_h_relative_to_the_lowest_isomer_listed_kcal_per_mol": 0.0}

C15H18O (±0.3 kcal/mol):

{"isomer": "CC#C[C@@H]1CC[C@H](Oc2ccccc2)CC1", "delta_h_relative_to_the_lowest_isomer_listed_kcal_per_mol": 3.3}
{"isomer": "CC#C[C@@H]1CC[C@@H](Oc2ccccc2)CC1", "delta_h_relative_to_the_lowest_isomer_listed_kcal_per_mol": 0.0}

C7H9F3 (±0.2 kcal/mol):

{"isomer": "C/C(=C/C1CC1)C(F)(F)F", "delta_h_relative_to_the_lowest_isomer_listed_kcal_per_mol": 2.5}
{"isomer": "C/C(=C\\C1CC1)C(F)(F)F", "delta_h_relative_to_the_lowest_isomer_listed_kcal_per_mol": 0.0}

C8H13NO2 (±0.2 kcal/mol):

{"isomer": "CC(=O)N1CC[C@H]2OCC[C@@H]21", "delta_h_relative_to_the_lowest_isomer_listed_kcal_per_mol": 16.2}
{"isomer": "CC(=O)N1CC[C@H]2OCC[C@H]21", "delta_h_relative_to_the_lowest_isomer_listed_kcal_per_mol": 0.0}

C9H14ClN5S2 (±0.3 kcal/mol):

{"isomer": "Clc1nnc(CS[C@]23NCC[C@H]2CNCS3)[nH]1", "delta_h_relative_to_the_lowest_isomer_listed_kcal_per_mol": 0.4}
{"isomer": "Clc1nnc(CS[C@]23NCC[C@@H]2CNCS3)[nH]1", "delta_h_relative_to_the_lowest_isomer_listed_kcal_per_mol": 0.0}

C17H17NO5S (±1 kcal/mol):

{"isomer": "COC(=O)c1c[nH]cc1S(=O)(=O)CC#C[C@H]1CCCc2ccoc21", "delta_h_relative_to_the_lowest_isomer_listed_kcal_per_mol": 8.8}
{"isomer": "COc1cc(NO)c(C(C)=O)c(C(C)=O)c1Sc1ccccc1O", "delta_h_relative_to_the_lowest_isomer_listed_kcal_per_mol": 0.0}

C9H12O2S2 (±0.6 kcal/mol):

{"isomer": "C=C[C@H](C#CC)S/C=C/S(C)(=O)=O", "delta_h_relative_to_the_lowest_isomer_listed_kcal_per_mol": 77.2}
{"isomer": "C=C[C@H](S/C=C\\C#CC)S(C)(=O)=O", "delta_h_relative_to_the_lowest_isomer_listed_kcal_per_mol": 73.4}
{"isomer": "CS(=O)(=O)[C@H]1CC[C@@H]1c1cccs1", "delta_h_relative_to_the_lowest_isomer_listed_kcal_per_mol": 26.6}
{"isomer": "O=C(Cc1cccs1)SCCCO", "delta_h_relative_to_the_lowest_isomer_listed_kcal_per_mol": 5.4}
{"isomer": "CS[C@H](Cc1cccs1)OC(C)=O", "delta_h_relative_to_the_lowest_isomer_listed_kcal_per_mol": 0.0}

C11H21F2NO2 (±0.3 kcal/mol):

{"isomer": "CO[C@H]1NCCC[C@]1(C(F)F)[C@H](O)C(C)C", "delta_h_relative_to_the_lowest_isomer_listed_kcal_per_mol": 5.0}
{"isomer": "CO[C@H]1NCCC[C@@]1(C(F)F)[C@H](O)C(C)C", "delta_h_relative_to_the_lowest_isomer_listed_kcal_per_mol": 3.5}
{"isomer": "CO[C@H]1NCCC[C@]1(C(F)F)[C@@H](O)C(C)C", "delta_h_relative_to_the_lowest_isomer_listed_kcal_per_mol": 3.3}
{"isomer": "CO[C@H]1NCCC[C@@]1(C(F)F)[C@@H](O)C(C)C", "delta_h_relative_to_the_lowest_isomer_listed_kcal_per_mol": 0.0}